# Computed heats of reaction (isolated molecules, 298.15 K, from a machine-learned potential, ±2 kJ/mol)

reaction: type | ΔH (kJ/mol) | Gibbs energy of reaction (kJ/mol)
CC(=O)C(=O)CN + CO = COC(O)(CN)C(C)=O: addition of methanol to the carbonyl group | -61.3 | -1.7
CC(=O)C(=O)CN + NO = CC(=NO)C(=O)CN + O: oxime formation | -63.8 | -56.4
CC(=O)C(=O)CN + O = CC(=O)C(O)(O)CN: hydration of the carbonyl group | -43.8 | 9.4
CC(=O)C(=O)CN + C = CC(=O)CN + CC=O: exchange of groups with methane | 17.0 | 7.4
CC(=O)C=C(O)C(=O)O + BrBr = CC(=O)C(Br)C(O)(Br)C(=O)O: addition of bromine to the C=C bond | -63.5 | -13.1
CC(=O)C=C(O)C(=O)O + CN = CNC(=O)C(O)=CC(C)=O + O: condensation of the acid with methylamine | -48.6 | -46.9
CC(=O)C=C(O)C(=O)O + C#N = CC(O)(C#N)C=C(O)C(=O)O: addition of hydrogen cyanide to the carbonyl group | -5.3 | 40.9
CC(=O)C=C(O)C(=O)O + C = C=C(O)C(=O)O + CC(C)=O: exchange of groups with methane | 40.8 | 29.6
OCPCC(F)(F)F + C = CCPCO + FC(F)F: exchange of groups with methane | 37.3 | 28.7
OCPCC(F)(F)F + C = CC(F)(F)F + CPCO: exchange of groups with methane | -2.0 | -9.2
OCPCC(F)(F)F = O=CPCC(F)(F)F + [H][H]: loss of hydrogen from the alcohol | 77.5 | 41.1
OCPCC(F)(F)F + ClCl = OC(Cl)PCC(F)(F)F + Cl: chlorination of a saturated carbon | -131.8 | -128.8
NC(N)C(=O)NCBr + N = NCNC(=O)C(N)N + Br: exchange of bromine for amino | 6.8 | 9.6
NC(N)C(=O)NCBr + Cl = NC(N)C(=O)NCCl + Br: exchange of bromine for chlorine | 9.1 | 8.7
NC(N)C(=O)NCBr + C = CC(=O)NCBr + NCN: exchange of groups with methane | 33.9 | 22.0
NC(N)C(=O)NCBr + ClCl = NC(N)C(=O)NC(Cl)Br + Cl: chlorination of a saturated carbon | -105.0 | -102.2